A relaxed molecule: calculated positions (Å); atoms in no particular order

atom x y z
C1 -0.34 -0.21 0.46
O2 -2.01 1.81 0.61
H3 2.61 -1.05 1.46
C4 1.91 0.68 -0.24
H5 -1.88 -0.71 -1.87
H6 2.54 0.12 -0.94
S7 -1.22 1.04 -0.38
H8 -2.93 -0.62 -0.42
N9 1.68 -1.27 1.16
C10 1.01 -0.26 0.49
H11 2.58 1.17 0.47
H12 1.15 -1.77 1.85
H13 -0.94 -0.90 1.05
H14 -3.10 0.58 -1.72
H15 1.36 1.44 -0.78
C16 -2.40 -0.05 -1.19

Bonds of each atom but hydrogen, with their lengths:
C1: S7 1.74, C10 1.35, H13 1.09
O2: S7 1.48
C4: H6 1.10, C10 1.49, H11 1.09, H15 1.08
S7: C1 1.74, O2 1.48, C16 1.80
N9: H3 1.00, C10 1.38, H12 1.00
C10: C1 1.35, C4 1.49, N9 1.38
C16: H5 1.08, S7 1.80, H8 1.09, H14 1.08

Double bonds: C1=C10, O2=S7

SMILES: C/C(N)=C\[S@@](C)=O

Atoms in the order of the SMILES: C4, C10, N9, C1, S7, C16, O2